Conformers, calculated (isolated molecules, atoms numbered as in the SMILES, hydrogens last, machine-learned potential, ±0.4 kJ/mol)

**C=COCc1cccs1**

conformer: shape | relative energy (kJ/mol)
1: C1-C2-O3-C4 3°; C2-O3-C4-C5 -75°; O3-C4-C5-C6 -35° | 0.0
2: C1-C2-O3-C4 1°; C2-O3-C4-C5 178°; O3-C4-C5-C6 -41° | 0.6
3: C1-C2-O3-C4 -163°; C2-O3-C4-C5 67°; O3-C4-C5-C6 -121° | 3.2
4: C1-C2-O3-C4 -179°; C2-O3-C4-C5 -67°; O3-C4-C5-C6 -58° | 5.9
5: C1-C2-O3-C4 -162°; C2-O3-C4-C5 -169°; O3-C4-C5-C6 -116° | 6.8

17
C=COCc1cccs1 conformer 1, 0.0 kJ/mol
C -1.231 0.888 1.876
C -0.025 1.455 1.858
O 0.740 1.766 0.780
C 0.177 1.505 -0.494
C 0.185 0.044 -0.836
C 1.130 -0.887 -0.512
C 0.824 -2.179 -1.022
C -0.345 -2.201 -1.726
S -1.082 -0.656 -1.761
H -1.755 0.562 0.992
H -1.702 0.731 2.833
H 0.485 1.741 2.766
H 0.803 2.060 -1.191
H -0.837 1.909 -0.548
H 1.999 -0.652 0.082
H 1.443 -3.050 -0.873
H -0.809 -3.034 -2.224

17
C=COCc1cccs1 conformer 2, 0.6 kJ/mol
C -2.858 1.426 1.117
C -2.047 0.512 1.653
O -0.944 -0.046 1.099
C -0.607 0.428 -0.194
C 0.647 -0.257 -0.626
C 1.756 -0.538 0.121
C 2.774 -1.185 -0.633
C 2.417 -1.376 -1.937
S 0.842 -0.785 -2.247
H -2.722 1.844 0.133
H -3.698 1.765 1.701
H -2.213 0.109 2.641
H -1.422 0.220 -0.893
H -0.467 1.512 -0.152
H 1.829 -0.303 1.171
H 3.724 -1.495 -0.227
H 2.988 -1.831 -2.727

17
C=COCc1cccs1 conformer 3, 3.2 kJ/mol
C -3.074 0.634 -0.267
C -2.097 -0.250 -0.097
O -1.545 -0.486 1.126
C -0.286 -1.148 1.080
C 0.792 -0.304 0.483
C 1.558 -0.580 -0.616
C 2.494 0.448 -0.911
C 2.413 1.486 -0.029
S 1.209 1.220 1.158
H -3.437 1.229 0.557
H -3.517 0.754 -1.242
H -1.703 -0.851 -0.910
H -0.068 -1.404 2.113
H -0.366 -2.073 0.502
H 1.451 -1.489 -1.190
H 3.187 0.420 -1.737
H 2.990 2.395 -0.019

17
C=COCc1cccs1 conformer 4, 5.9 kJ/mol
C -0.017 2.064 2.492
C -0.045 1.670 1.223
O 1.096 1.402 0.530
C 0.890 1.014 -0.823
C 0.197 -0.307 -0.952
C 0.597 -1.517 -0.454
C -0.320 -2.562 -0.742
C -1.401 -2.125 -1.455
S -1.307 -0.448 -1.768
H -0.943 2.271 3.001
H 0.916 2.180 3.022
H -0.972 1.538 0.676
H 1.888 0.962 -1.251
H 0.332 1.790 -1.354
H 1.509 -1.645 0.110
H -0.184 -3.588 -0.439
H -2.237 -2.700 -1.816

**CC#C/C=C/OCC(=O)OC**

1: C4-C5-O6-C7 0°; C5-O6-C7-C8 -69°; O6-C7-C8-O9 153°; C7-C8-O10-C11 180° | 0.0
2: C4-C5-O6-C7 0°; C5-O6-C7-C8 -70°; O6-C7-C8-O9 157°; C7-C8-O10-C11 180° | 0.0
3: C4-C5-O6-C7 0°; C5-O6-C7-C8 -73°; O6-C7-C8-O9 -16°; C7-C8-O10-C11 177° | 1.1
4: C4-C5-O6-C7 0°; C5-O6-C7-C8 180°; O6-C7-C8-O9 1°; C7-C8-O10-C11 -180° | 2.8
5: C4-C5-O6-C7 0°; C5-O6-C7-C8 -179°; O6-C7-C8-O9 -176°; C7-C8-O10-C11 179° | 4.0

**CC#C/C=C\OCC(=O)OC**

1: C4-C5-O6-C7 9°; C5-O6-C7-C8 -79°; O6-C7-C8-O9 176°; C7-C8-O10-C11 177° | 0.0
2: C4-C5-O6-C7 2°; C5-O6-C7-C8 -75°; O6-C7-C8-O9 -7°; C7-C8-O10-C11 -179° | 2.4
3: C4-C5-O6-C7 175°; C5-O6-C7-C8 73°; O6-C7-C8-O9 -12°; C7-C8-O10-C11 178° | 8.6
4: C4-C5-O6-C7 1°; C5-O6-C7-C8 -180°; O6-C7-C8-O9 0°; C7-C8-O10-C11 -180° | 11.2